**Calculated bond lengths and angles (isolated molecules, atoms numbered as in the SMILES, hydrogens last)**

**CCc1cccc(NCn2cccn2)c1**

bond,length (Å)
C1-C2,1.528
C2-C3,1.504
C3:C4,1.393
C4:C5,1.390
C5:C6,1.388
C6:C7,1.397
C7-N8,1.409
N8-C9,1.439
C9-N10,1.452
N10:C11,1.353
C11:C12,1.377
C12:C13,1.407
C13:N14,1.330
C7:C15,1.394
C15:C3,1.393
N14:N10,1.346

angle,value (degrees)
C1-C2-C3,111.7
C2-C3-C4,121.0
C2-C3-C15,120.0
C4-C3-C15,118.9
C3-C4-C5,120.0
C4-C5-C6,120.9
C5-C6-C7,119.8
C6-C7-N8,121.1
C6-C7-C15,118.9
N8-C7-C15,119.9
C7-N8-C9,117.7
N8-C9-N10,113.8
C9-N10-C11,128.5
C9-N10-N14,118.6

**C#Cc1ccc(C(N)=O)cn1**

bond,length (Å)
C1#C2,1.206
C2-C3,1.434
C3:C4,1.399
C4:C5,1.382
C5:C6,1.392
C6-C7,1.495
C7-N8,1.363
C7=O9,1.216
C6:C10,1.393
C10:N11,1.332
N11:C3,1.340

angle,value (degrees)
C1-C2-C3,178.1
C2-C3-C4,119.7
C2-C3-N11,117.1
C4-C3-N11,123.2
C3-C4-C5,118.7
C4-C5-C6,118.8
C5-C6-C7,118.3
C5-C6-C10,118.0
C7-C6-C10,123.6
C6-C7-N8,116.2
C6-C7-O9,121.4
N8-C7-O9,122.4
C6-C10-N11,124.1
C10-N11-C3,117.1

**CC[C@]1(C(C)(C)C)CO[C@H]2C[C@](N(C)C)(N(C(C)=O)C(C)(C)C)[C@H]21**

bond,length (Å)
C1-C2,1.529
C2-C3,1.568
C3-C4,1.565
C4-C5,1.540
C4-C6,1.527
C4-C7,1.531
C3-C8,1.533
C8-O9,1.428
O9-C10,1.423
C10-C11,1.513
C11-C12,1.567
C12-N13,1.450
N13-C14,1.445
N13-C15,1.443
C12-N16,1.494
N16-C17,1.372
C17-C18,1.516
C17=O19,1.224
N16-C20,1.507
C20-C21,1.535
C20-C22,1.533
C20-C23,1.538
C12-C24,1.622
C24-C3,1.559
C24-C10,1.538

angle,value (degrees)
C1-C2-C3,118.8
C2-C3-C4,110.1
C2-C3-C8,105.2
C2-C3-C24,104.1
C4-C3-C8,111.0
C4-C3-C24,124.4
C8-C3-C24,100.2
C3-C4-C5,109.5
C3-C4-C6,113.9
C3-C4-C7,111.9
C5-C4-C6,105.9
C5-C4-C7,107.7
C6-C4-C7,107.5
C3-C8-O9,106.7

**CC[C@]1(C(C)(C)C)CO[C@H]2C[C@@](N(C)C)(N(C(C)=O)C(C)(C)C)[C@H]21**

bond,length (Å)
C1-C2,1.528
C2-C3,1.551
C3-C4,1.581
C4-C5,1.542
C4-C6,1.533
C4-C7,1.528
C3-C8,1.549
C8-O9,1.421
O9-C10,1.414
C10-C11,1.525
C11-C12,1.560
C12-N13,1.471
N13-C14,1.452
N13-C15,1.456
C12-N16,1.509
N16-C17,1.377
C17-C18,1.519
C17=O19,1.225
N16-C20,1.510
C20-C21,1.530
C20-C22,1.542
C20-C23,1.540
C12-C24,1.592
C24-C3,1.590
C24-C10,1.541

angle,value (degrees)
C1-C2-C3,117.6
C2-C3-C4,107.9
C2-C3-C8,111.9
C2-C3-C24,107.7
C4-C3-C8,109.6
C4-C3-C24,123.1
C8-C3-C24,96.2
C3-C4-C5,110.5
C3-C4-C6,112.3
C3-C4-C7,114.1
C5-C4-C6,106.3
C5-C4-C7,105.7
C6-C4-C7,107.5
C3-C8-O9,106.6

**C[S@](=O)[C@H](N)CCCl**

bond,length (Å)
C1-S2,1.797
S2=O3,1.488
S2-C4,1.840
C4-N5,1.445
C4-C6,1.519
C6-C7,1.514
C7-Cl8,1.793

angle,value (degrees)
C1-S2-O3,107.2
C1-S2-C4,99.9
O3-S2-C4,105.3
S2-C4-N5,107.6
S2-C4-C6,112.0
N5-C4-C6,109.8
C4-C6-C7,112.2
C6-C7-Cl8,110.8

**CC(=O)[C@H](C)CCl**

bond,length (Å)
C1-C2,1.500
C2=O3,1.211
C2-C4,1.527
C4-C5,1.528
C4-C6,1.516
C6-Cl7,1.790

angle,value (degrees)
C1-C2-O3,122.8
C1-C2-C4,117.3
O3-C2-C4,119.9
C2-C4-C5,109.2
C2-C4-C6,109.4
C5-C4-C6,109.6
C4-C6-Cl7,111.1